# Isomers, computed (gas phase, 298.15 K, from a machine-learned potential, ±0.01 eV)

## C9H15N

| isomer | ΔH relative to the lowest isomer listed (eV) |
| --- | --- |
| C#C[C@@]1(N)CCCC[C@H]1C | 0.000 |
| C#C[C@@]1(N)CCCC[C@@H]1C | 0.038 |

## C9H12N2O2

| isomer | ΔH relative to the lowest isomer listed (eV) |
| --- | --- |
| C=C(CC#N)CO/C=C\NC(C)=O | 0.000 |
| C=C(CC#N)CO/C=C/NC(C)=O | 0.195 |

## C10H13NOS

| isomer | ΔH relative to the lowest isomer listed (eV) |
| --- | --- |
| COc1ccc([C@@H]2N[C@H]2SC)cc1 | 0.000 |
| COc1ccc([C@@H]2N[C@@H]2SC)cc1 | 0.112 |

## C9H14N4OS2

| isomer | ΔH relative to the lowest isomer listed (eV) |
| --- | --- |
| CC(=O)N[C@@H]1CC[C@H](CSc2nnns2)C1 | 0.000 |
| CC(=O)N[C@@H]1CC[C@@H](CSc2nnns2)C1 | 0.003 |